## Reaction energies (computed, isolated molecules, 298.15 K, from a machine-learned potential, ±0.03 eV)

reaction: reaction enthalpy (eV), Gibbs energy of reaction (eV), log10 K
- CC(=O)c1cc([N+](=O)[O-])c(O)cn1 + O -> CC(=O)c1ccc(O)cn1 + O[N+](=O)[O-]: 1.300, 1.215, -20.5